Reaction enthalpies from bond strengths, calculated (isolated molecules, 298.15 K, bond dissociation enthalpies in kJ/mol, machine-learned potential, ±2 kJ/mol):

CCCC(=O)N(C)COC(F)(F)F + C (methane) -> CCCC (butane) + CN(C=O)COC(F)(F)F: ΔH 30.0 kJ/mol
  broken: C-C in CCCC(=O)N(C)COC(F)(F)F 362.5, C-H in C (methane) 438.0
  formed: C-C in CCCC (butane) 373.9, C-H in CN(C=O)COC(F)(F)F 396.6